Computed positions (Å) and forces (eV/Å, ±0.009), distorted molecules. Atoms in the order of the SMILES, hydrogens last

N[C@@H](CCl)Cc1cccs1

Energy above the relaxed shape: 0.436 eV

{"atoms": ["N", "C", "C", "Cl", "C", "C", "C", "C", "C", "S", "H", "H", "H", "H", "H", "H", "H", "H", "H", "H"],
 "positions": [[1.408, 0.429, -1.099], [0.224, 1.135, -0.859], [-0.19, 1.872, -2.11], [0.989, 3.134, -2.497], [-0.891, 0.141, -0.559], [-0.634, -0.681, 0.706], [-0.11, -1.909, 0.823], [0.076, -2.32, 2.172], [-0.253, -1.422, 3.075], [-0.846, 0.057, 2.268], [2.221, 1.119, -1.305], [1.718, -0.089, -0.245], [0.269, 1.867, -0.025], [-0.224, 1.254, -2.985], [-1.147, 2.386, -2.011], [-1.007, -0.574, -1.364], [-1.845, 0.729, -0.447], [0.113, -2.504, -0.055], [0.473, -3.295, 2.457], [-0.231, -1.417, 4.11]],
 "forces": [[4.08, 0.135, 0.308], [-1.612, 0.628, 0.283], [-0.256, 0.702, 0.077], [0.395, 0.484, -0.121], [-0.99, -0.065, 1.319], [-0.375, 2.015, -0.227], [0.151, -0.92, -0.567], [0.977, -2.298, -0.844], [-1.153, 3.021, -0.9], [0.271, -1.067, 0.308], [-1.882, -1.55, 0.396], [-0.485, 0.591, -0.997], [-0.018, -0.193, -0.266], [0.001, -0.607, -0.2], [0.106, -0.157, 0.209], [0.02, 0.038, -0.354], [0.747, -0.694, -0.073], [0.032, -0.082, 0.207], [-0.131, 0.252, -0.204], [0.121, -0.229, 1.643]]}

C=C(C)COC(=O)/C=C/c1ccc(Cl)cc1

Energy above the relaxed shape: 0.321 eV

{"atoms": ["C", "C", "C", "C", "O", "C", "O", "C", "C", "C", "C", "C", "C", "Cl", "C", "C", "H", "H", "H", "H", "H", "H", "H", "H", "H", "H", "H", "H", "H"],
 "positions": [[-4.546, -0.726, 2.76], [-3.552, 0.087, 2.496], [-3.714, 1.553, 2.141], [-2.122, -0.407, 2.597], [-1.505, -0.205, 1.334], [-0.151, -0.452, 1.325], [0.478, -0.825, 2.258], [0.345, -0.221, -0.015], [1.694, -0.396, -0.26], [2.382, -0.192, -1.55], [1.736, 0.13, -2.739], [2.485, 0.311, -3.914], [3.866, 0.153, -3.888], [4.722, 0.349, -5.327], [4.509, -0.171, -2.74], [3.776, -0.375, -1.571], [-4.353, -1.779, 3.014], [-5.579, -0.388, 2.805], [-4.8, 1.831, 2.168], [-3.154, 2.167, 2.856], [-3.304, 1.751, 1.192], [-2.082, -1.463, 2.836], [-1.559, 0.166, 3.366], [-0.301, 0.085, -0.8], [2.298, -0.711, 0.587], [0.651, 0.29, -2.721], [1.983, 0.59, -4.82], [5.596, -0.358, -2.744], [4.273, -0.662, -0.662]],
 "forces": [[-1.025, -1.253, 0.592], [1.471, 1.058, -0.237], [-1.241, -0.536, 1.541], [-0.425, 0.56, 0.472], [0.963, 0.009, -0.042], [-1.884, 0.375, -1.096], [0.601, -0.374, 1.381], [3.161, -0.262, -0.864], [-1.786, 0.303, -0.046], [0.438, -0.465, 0.827], [-0.018, 0.436, -0.526], [-0.89, -0.03, 0.913], [-1.283, 0.24, -0.421], [0.688, 0.162, -0.999], [1.366, -0.918, 1.537], [-0.4, 0.314, -0.344], [-0.162, 0.566, -0.141], [0.208, -0.071, -0.161], [1.054, -0.135, -0.072], [-0.214, -0.046, -0.04], [0.387, 0.231, -1.282], [-0.024, -0.154, 0.197], [-0.349, -0.378, -0.39], [-0.643, 0.195, -0.271], [0.033, 0.048, -0.11], [0.527, -0.111, -0.29], [-0.019, 0.007, -0.271], [-0.701, 0.26, -0.005], [0.169, -0.034, 0.15]]}

O=C(/C=C/c1ccncc1)CC(F)(F)F

Energy above the relaxed shape: 1.209 eV

{"atoms": ["O", "C", "C", "C", "C", "C", "C", "N", "C", "C", "C", "C", "F", "F", "F", "H", "H", "H", "H", "H", "H", "H", "H"],
 "positions": [[0.631, 2.743, -1.15], [0.126, 1.851, -1.45], [-0.171, 0.593, -0.57], [0.289, 0.646, 0.688], [0.134, -0.39, 1.707], [-0.381, -1.662, 1.442], [-0.494, -2.572, 2.481], [-0.139, -2.314, 3.745], [0.357, -1.101, 3.992], [0.514, -0.12, 3.021], [-0.488, 1.611, -2.906], [0.205, 0.557, -3.732], [-0.209, 0.603, -5.002], [-0.038, -0.682, -3.284], [1.529, 0.722, -3.735], [-0.715, -0.262, -0.946], [0.816, 1.546, 0.986], [-0.68, -1.952, 0.445], [-0.889, -3.563, 2.294], [0.644, -0.904, 5.017], [0.924, 0.845, 3.284], [-1.548, 1.358, -2.884], [-0.35, 2.567, -3.403]],
 "forces": [[7.882, 13.898, 4.73], [-9.065, -16.091, -5.352], [0.724, 1.277, 0.407], [-0.164, -0.225, -0.148], [0.038, -0.011, 0.121], [0.022, 0.031, 0.013], [-0.014, -0.024, 0.023], [0.007, 0.004, -0.009], [-0.011, -0.003, -0.012], [-0.015, -0.044, 0.0], [0.537, 0.802, 0.309], [-0.077, 0.196, 0.26], [0.01, -0.046, -0.034], [0.001, -0.046, -0.017], [0.12, 0.001, -0.023], [0.015, 0.195, -0.232], [0.024, 0.017, 0.047], [-0.001, 0.002, -0.008], [0.009, 0.022, 0.0], [0.003, -0.001, 0.009], [0.005, 0.005, 0.005], [0.066, 0.049, 0.231], [-0.116, -0.006, -0.319]]}